Bond dissociation enthalpy by substituent, computed (gas phase, 298.15 K, ±0.5 kcal/mol):

substituent	molecule	product	bond dissociation enthalpy (kcal/mol)
H	COCOCNC(C)=O	COCO[CH]NC(C)=O + [H]	95.1
chloromethyl	CC(=O)NCOCOCCCl	CC(=O)N[CH]OCOCCCl + [H]	95.7
allyl	C=CCCOCOCNC(C)=O	C=CCCOCO[CH]NC(C)=O + [H]	95.8
cyano	CC(=O)NCOCOCC#N	CC(=O)N[CH]OCOCC#N + [H]	96.2
amino	CC(=O)NCOCOCN	CC(=O)N[CH]OCOCN + [H]	96.3
nitro	CC(=O)NCOCOC[N+](=O)[O-]	CC(=O)N[CH]OCOC[N+](=O)[O-] + [H]	100.3

substituent	molecule	product	bond dissociation enthalpy (kcal/mol)
dimethylamino	CCc1ccc(N(C)C)o1	CCc1[c]cc(N(C)C)o1 + [H]	119.3
amino	CCc1ccc(N)o1	CCc1[c]cc(N)o1 + [H]	119.4
methoxy	CCc1ccc(OC)o1	CCc1[c]cc(OC)o1 + [H]	119.4
hydroxy	CCc1ccc(O)o1	CCc1[c]cc(O)o1 + [H]	119.5
tert-butyl	CCc1ccc(C(C)(C)C)o1	CCc1[c]cc(C(C)(C)C)o1 + [H]	119.5
methylthio	CCc1ccc(SC)o1	CCc1[c]cc(SC)o1 + [H]	119.5
isopropyl	CCc1ccc(C(C)C)o1	CCc1[c]cc(C(C)C)o1 + [H]	119.5
cyclopropyl	CCc1ccc(C2CC2)o1	CCc1[c]cc(C2CC2)o1 + [H]	119.5
ethyl	CCc1ccc(CC)o1	CCc1[c]cc(CC)o1 + [H]	119.5
aminomethyl	CCc1ccc(CN)o1	CCc1[c]cc(CN)o1 + [H]	119.6
methyl	CCc1ccc(C)o1	CCc1[c]cc(C)o1 + [H]	119.6
benzyl	CCc1ccc(Cc2ccccc2)o1	CCc1[c]cc(Cc2ccccc2)o1 + [H]	119.6
acetoxy	CCc1ccc(OC(C)=O)o1	CCc1[c]cc(OC(C)=O)o1 + [H]	119.6
acetamido	CCc1ccc(NC(C)=O)o1	CCc1[c]cc(NC(C)=O)o1 + [H]	119.6
mercapto	CCc1ccc(S)o1	CCc1[c]cc(S)o1 + [H]	119.7
hydroxymethyl	CCc1ccc(CO)o1	CCc1[c]cc(CO)o1 + [H]	119.7
bromo	CCc1ccc(Br)o1	CCc1[c]cc(Br)o1 + [H]	119.8
phenyl	CCc1ccc(-c2ccccc2)o1	CCc1[c]cc(-c2ccccc2)o1 + [H]	119.8
vinyl	C=Cc1ccc(CC)o1	C=Cc1c[c]c(CC)o1 + [H]	119.8
H	CCc1ccco1 (2-ethylfuran)	CCc1[c]cco1 + [H]	119.8
fluoro	CCc1ccc(F)o1	CCc1[c]cc(F)o1 + [H]	119.8
chloro	CCc1ccc(Cl)o1	CCc1[c]cc(Cl)o1 + [H]	119.8
acetyl	CCc1ccc(C(C)=O)o1	CCc1[c]cc(C(C)=O)o1 + [H]	119.9
ethynyl	C#Cc1ccc(CC)o1	C#Cc1c[c]c(CC)o1 + [H]	120.0
carbamoyl	CCc1ccc(C(N)=O)o1	CCc1[c]cc(C(N)=O)o1 + [H]	120.0
methoxycarbonyl	CCc1ccc(C(=O)OC)o1	CCc1[c]cc(C(=O)OC)o1 + [H]	120.1
formyl	CCc1ccc(C=O)o1	CCc1[c]cc(C=O)o1 + [H]	120.1
carboxy	CCc1ccc(C(=O)O)o1	CCc1[c]cc(C(=O)O)o1 + [H]	120.1
methylsulfonyl	CCc1ccc(S(C)(=O)=O)o1	CCc1[c]cc(S(C)(=O)=O)o1 + [H]	120.2
nitro	CCc1ccc([N+](=O)[O-])o1	CCc1[c]cc([N+](=O)[O-])o1 + [H]	120.4
trifluoromethyl	CCc1ccc(C(F)(F)F)o1	CCc1[c]cc(C(F)(F)F)o1 + [H]	120.4
cyano	CCc1ccc(C#N)o1	CCc1[c]cc(C#N)o1 + [H]	120.5

substituent	molecule	product	bond dissociation enthalpy (kcal/mol)
tert-butyl	Cc1ccc(CC(N)(C#N)C(C)(C)C)cc1	Cc1ccc(CC([NH])(C#N)C(C)(C)C)cc1 + [H]	102.3
methoxymethyl	COCC(N)(C#N)Cc1ccc(C)cc1	COCC([NH])(C#N)Cc1ccc(C)cc1 + [H]	103.4
allyl	C=CCC(N)(C#N)Cc1ccc(C)cc1	C=CCC([NH])(C#N)Cc1ccc(C)cc1 + [H]	103.4
phenyl	Cc1ccc(CC(N)(C#N)c2ccccc2)cc1	Cc1ccc(CC([NH])(C#N)c2ccccc2)cc1 + [H]	103.5
H	Cc1ccc(CC(N)C#N)cc1	Cc1ccc(CC([NH])C#N)cc1 + [H]	103.5
chloromethyl	Cc1ccc(CC(N)(C#N)CCl)cc1	Cc1ccc(CC([NH])(C#N)CCl)cc1 + [H]	104.0
trifluoromethoxy	Cc1ccc(CC(N)(C#N)OC(F)(F)F)cc1	Cc1ccc(CC([NH])(C#N)OC(F)(F)F)cc1 + [H]	105.4